## Calculated conformers of C=CO[C@@H](/C=C/C1CCC1)c1ccc(OC)cc1 (gas phase, atoms numbered as in the SMILES, hydrogens last, ±0.1 kcal/mol)

conformer	shape	relative energy (kcal/mol)
1	C1-C2-O3-C4 4°; C2-O3-C4-C5 162°; O3-C4-C5-C6 127°; C5-C6-C7-C8 126°; O3-C4-C11-C12 148°	0.00
2	C1-C2-O3-C4 3°; C2-O3-C4-C5 165°; O3-C4-C5-C6 -124°; C5-C6-C7-C8 126°; O3-C4-C11-C12 149°	0.32
3	C1-C2-O3-C4 4°; C2-O3-C4-C5 164°; O3-C4-C5-C6 1°; C5-C6-C7-C8 11°; O3-C4-C11-C12 -38°	0.98
4	C1-C2-O3-C4 -1°; C2-O3-C4-C5 77°; O3-C4-C5-C6 -130°; C5-C6-C7-C8 127°; O3-C4-C11-C12 146°	1.05
5	C1-C2-O3-C4 -7°; C2-O3-C4-C5 80°; O3-C4-C5-C6 9°; C5-C6-C7-C8 11°; O3-C4-C11-C12 106°	1.32